**Conformers, calculated (isolated molecules, atoms numbered as in the SMILES, hydrogens last, ±0.1 kcal/mol)**

CC#CC[C@@H](C(=O)O)N(C)C

conformer	shape	relative energy (kcal/mol)
1	C3-C4-C5-C6 173°; C4-C5-C6-O7 -32°; C5-C6-O8-H18 -5°; C4-C5-N9-C10 -40°; hydrogen bond O8-H···N9 1.88 Å	0.00
2	C3-C4-C5-C6 68°; C4-C5-C6-O7 45°; C5-C6-O8-H18 -177°; C4-C5-N9-C10 -64°	1.86
3	C3-C4-C5-C6 159°; C4-C5-C6-O7 -79°; C5-C6-O8-H18 6°; C4-C5-N9-C10 41°; hydrogen bond O8-H···N9 1.92 Å	1.86
4	C3-C4-C5-C6 -55°; C4-C5-C6-O7 -31°; C5-C6-O8-H18 -3°; C4-C5-N9-C10 79°; hydrogen bond O8-H···N9 1.92 Å	1.87
5	C3-C4-C5-C6 69°; C4-C5-C6-O7 40°; C5-C6-O8-H18 -177°; C4-C5-N9-C10 79°	2.92

COC(=O)C(=O)C(=O)[N+](=O)[O-]

conformer	shape	relative energy (kcal/mol)
1	C1-O2-C3-O4 -1°; O2-C3-C5-O6 16°; C3-C5-C7-O8 -117°; C5-C7-N9-O10 11°	0.00
2	C1-O2-C3-O4 1°; O2-C3-C5-O6 -168°; C3-C5-C7-O8 -111°; C5-C7-N9-O10 -175°	1.07
3	C1-O2-C3-O4 -172°; O2-C3-C5-O6 37°; C3-C5-C7-O8 -126°; C5-C7-N9-O10 -166°	5.44

O[C@@H](F)/C=C/S

conformer	shape	relative energy (kcal/mol)
1	H7-O1-C2-F3 69°; O1-C2-C4-C5 9°; C4-C5-S6-H11 1°	0.00
2	H7-O1-C2-F3 63°; O1-C2-C4-C5 129°; C4-C5-S6-H11 0°	0.05
3	H7-O1-C2-F3 68°; O1-C2-C4-C5 9°; C4-C5-S6-H11 -179°	0.27
4	H7-O1-C2-F3 62°; O1-C2-C4-C5 129°; C4-C5-S6-H11 176°	0.48
5	H7-O1-C2-F3 -74°; O1-C2-C4-C5 116°; C4-C5-S6-H11 0°	0.49